Reaction thermochemistry (computed, gas phase, 298.15 K, from a machine-learned potential, ±0.6 kcal/mol):

| reaction | ΔH (kcal/mol) |
| --- | --- |
| C=CS(=O)(=O)CCSC + bromine, BrBr ⇌ CSCCS(=O)(=O)C(Br)CBr | -25.1 |
| C=CS(=O)(=O)CCSC + hydrogen, [H][H] ⇌ CCS(=O)(=O)CCSC | -33.5 |
| N#CCNc1cccc(N)c1 + methane, C ⇌ hydrogen cyanide, C#N + CCNc1cccc(N)c1 | 6.4 |
| N#CCNc1cccc(N)c1 + nitric acid, O[N+](=O)[O-] ⇌ N#CCNc1cccc(N)c1[N+](=O)[O-] + water, O | -31.4 |
| COC(=O)C(O)[N+](=O)[O-] ⇌ COC(=O)C(=O)[N+](=O)[O-] + hydrogen, [H][H] | 29.1 |
| COC(=O)C(O)[N+](=O)[O-] + methane, C ⇌ CC(O)[N+](=O)[O-] + methyl formate, COC=O | 1.2 |